**Calculated heats of reaction (gas phase, 298.15 K, ±3 kJ/mol)**

{"reaction": "CN1CCC(S)C1(C)O + ClCl ⇌ CN1CCC(S)(Cl)C1(C)O + Cl", "delta_h_kj_per_mol": -114, "delta_g_kj_per_mol": -111}
{"reaction": "CN1CCC(S)C1(C)O + ClCl ⇌ CN1C(Cl)CC(S)C1(C)O + Cl", "delta_h_kj_per_mol": -149, "delta_g_kj_per_mol": -147}
{"reaction": "C=CC1CCN(C(C)C)CC1 + Br ⇌ CC(Br)C1CCN(C(C)C)CC1", "delta_h_kj_per_mol": -81, "delta_g_kj_per_mol": -35}
{"reaction": "C=CC1CCN(C(C)C)CC1 + BrBr ⇌ CC(C)N1CCC(C(Br)CBr)CC1", "delta_h_kj_per_mol": -127, "delta_g_kj_per_mol": -77}
{"reaction": "C#Cc1cccc(OP(=O)(O)O)c1 + O ⇌ C#Cc1cccc(O)c1 + O=P(O)(O)O", "delta_h_kj_per_mol": -5, "delta_g_kj_per_mol": -10}
{"reaction": "C#Cc1cccc(OP(=O)(O)O)c1 + C ⇌ C#C + Cc1cccc(OP(=O)(O)O)c1", "delta_h_kj_per_mol": 31, "delta_g_kj_per_mol": 27}
{"reaction": "OCC([SiH3])Br + N ⇌ NC([SiH3])CO + Br", "delta_h_kj_per_mol": 28, "delta_g_kj_per_mol": 30}
{"reaction": "OCC([SiH3])Br + C ⇌ CC([SiH3])Br + CO", "delta_h_kj_per_mol": 29, "delta_g_kj_per_mol": 20}